## Tautomeric equilibria (calculated, isolated molecules, 298.15 K, ±0.6 kcal/mol)

tautomer A: tautomer B; ΔH (A to B) (kcal/mol); ΔG (A to B) (kcal/mol); B at equilibrium (%)
- Sc1ccc(Cc2ccccc2)nn1: S=c1ccc(Cc2ccccc2)n[nH]1; -5.0; -4.6; >99
- O=C=CC=Cc1ccc(F)cc1: OC#CC=Cc1ccc(F)cc1; 31.2; 29.9; <1
- CC(=O)NC1CCC(S(C)(=O)=O)CC1: CC(O)=NC1CCC(S(C)(=O)=O)CC1; 12.4; 12.8; <1
- CC(=O)NC1CCC(S(C)(=O)=O)CC1: C=C(O)NC1CCC(S(C)(=O)=O)CC1; 25.8; 26.8; <1
- CC(=O)ON1CCN(S)CC1: C=C(O)ON1CCN(S)CC1; 20.9; 21.3; <1
- O=C(NCCl)OCC1CC1: OC(=NCCl)OCC1CC1; 19.3; 19.4; <1
- O=CCC#CCCc1ccccc1: OC=CC#CCCc1ccccc1; 0.0; 0.7; 23